Calculated reaction enthalpies from bond strengths (gas phase, 298.15 K, bond dissociation enthalpies in kcal/mol, ±0.6 kcal/mol)

CC(=O)ON1CCC(C(N)=O)C1 + N (ammonia) → CC(=O)ON + NC(=O)C1CCNC1
Broken: O-N in CC(=O)ON1CCC(C(N)=O)C1 53.7, N-H in N (ammonia) 107.2
Formed: O-N in CC(=O)ON 57.0, N-H in NC(=O)C1CCNC1 93.8
ΔH = 160.9 - 150.8 = 10.1 kcal/mol